# Computed enthalpies of isomers (gas phase, 298.15 K)

## C10H11ClN2O2 (±0.2 kcal/mol)

isomer,ΔH relative to the lowest isomer listed (kcal/mol)
C/N=C(/CCl)Cc1ccc([N+](=O)[O-])cc1,0.0
C/N=C(\CCl)Cc1ccc([N+](=O)[O-])cc1,0.5

## C11H8N8O2S2 (±0.3 kcal/mol)

isomer,ΔH relative to the lowest isomer listed (kcal/mol)
O=S(=O)(Nc1ccnnc1/C=N/c1ncns1)c1ccnnc1,0.0
O=S(=O)(Nc1ccnnc1/C=N\c1ncns1)c1ccnnc1,8.3

## C5H8F3NS (±0.2 kcal/mol)

isomer,ΔH relative to the lowest isomer listed (kcal/mol)
FC(F)(F)N[C@@H]1C[C@H](S)C1,0.0
FC(F)(F)N[C@@H]1C[C@@H](S)C1,0.9

## C11H16O (±0.2 kcal/mol)

isomer,ΔH relative to the lowest isomer listed (kcal/mol)
C=C/C=C/[C@H](OC=C)C1CCC1,0.0
C=C/C=C\[C@H](OC=C)C1CCC1,1.2

## C10H8F3N2O3P (±0.3 kcal/mol)

isomer,ΔH relative to the lowest isomer listed (kcal/mol)
C[P@](C#Cc1noc(C(=O)O)n1)C/C=C/C(F)(F)F,0.0
C[P@](C#Cc1noc(C(=O)O)n1)C/C=C\C(F)(F)F,2.6

## C13H26Si (±0.6 kcal/mol)

isomer,ΔH relative to the lowest isomer listed (kcal/mol)
C[Si](C)(C)[C@H]1CCC[C@@H]2CCCC[C@H]21,0.0
C[Si](C)(C)[C@@]12CCCC[C@@H]1CCCC2,4.7
C[Si](C)(C)[C@H]1CC[C@@H]2CCCCC[C@@H]21,6.6
CC(C)(C)[C@H]1CCC=C[C@@H]1[Si](C)(C)C,16.6
C=C[C@H](C[C@@H](C=C)[Si](C)(C)C)C(C)C,35.8